Conformers (computed, isolated molecules, atoms numbered as in the SMILES, hydrogens last, ±0.1 kcal/mol)

CC(C)(C)[C@H]1C[C@@H](O)CO1

| conformer | shape | energy above the lowest (kcal/mol) |
| --- | --- | --- |
| 1 | C1-C2-C5-C6 61°; C6-C7-O8-H24 62° | 0.00 |
| 2 | C1-C2-C5-C6 -179°; C6-C7-O8-H24 174° | 1.64 |
| 3 | C1-C2-C5-C6 177°; C6-C7-O8-H24 -173° | 2.25 |
| 4 | C1-C2-C5-C6 59°; C6-C7-O8-H24 56° | 2.34 |

COC(=O)C#CCc1ccc(OC)cc1

| conformer | shape | energy above the lowest (kcal/mol) |
| --- | --- | --- |
| 1 | C1-O2-C3-O4 0°; C6-C7-C8-C9 5°; C10-C11-O12-C13 1° | 0.00 |
| 2 | C1-O2-C3-O4 1°; C6-C7-C8-C9 33°; C10-C11-O12-C13 -179° | 0.26 |
| 3 | C1-O2-C3-O4 0°; C6-C7-C8-C9 -43°; C10-C11-O12-C13 -180° | 0.36 |
| 4 | C1-O2-C3-O4 0°; C6-C7-C8-C9 -96°; C10-C11-O12-C13 0° | 0.61 |
| 5 | C1-O2-C3-O4 0°; C6-C7-C8-C9 -93°; C10-C11-O12-C13 179° | 0.68 |

C=Cc1cccc(OCC2CC2)c1

| conformer | shape | energy above the lowest (kcal/mol) |
| --- | --- | --- |
| 1 | C1-C2-C3-C4 178°; C6-C7-O8-C9 177°; C7-O8-C9-C10 -178°; O8-C9-C10-C11 -85° | 0.00 |
| 2 | C1-C2-C3-C4 -1°; C6-C7-O8-C9 2°; C7-O8-C9-C10 178°; O8-C9-C10-C11 153° | 0.15 |
| 3 | C1-C2-C3-C4 174°; C6-C7-O8-C9 1°; C7-O8-C9-C10 178°; O8-C9-C10-C11 82° | 0.26 |
| 4 | C1-C2-C3-C4 4°; C6-C7-O8-C9 -180°; C7-O8-C9-C10 180°; O8-C9-C10-C11 153° | 0.31 |
| 5 | C1-C2-C3-C4 6°; C6-C7-O8-C9 -2°; C7-O8-C9-C10 -176°; O8-C9-C10-C11 37° | 0.72 |

O=C[C@@H]1C=C[C@@H](CC(=O)O)C=C1

| conformer | shape | energy above the lowest (kcal/mol) |
| --- | --- | --- |
| 1 | O1-C2-C3-C4 -119°; C5-C6-C7-C8 -67°; C6-C7-C8-O9 -11°; C7-C8-O10-H20 178° | 0.00 |
| 2 | O1-C2-C3-C4 -7°; C5-C6-C7-C8 -169°; C6-C7-C8-O9 10°; C7-C8-O10-H20 -179° | 0.70 |
| 3 | O1-C2-C3-C4 -118°; C5-C6-C7-C8 -175°; C6-C7-C8-O9 -118°; C7-C8-O10-H20 -180° | 1.06 |
| 4 | O1-C2-C3-C4 -118°; C5-C6-C7-C8 64°; C6-C7-C8-O9 85°; C7-C8-O10-H20 177° | 1.62 |

CP(C)C(=O)CC(=O)Cl

| conformer | shape | energy above the lowest (kcal/mol) |
| --- | --- | --- |
| 1 | C1-P2-C4-O5 26°; P2-C4-C6-C7 -46°; C4-C6-C7-O8 108° | 0.00 |
| 2 | C1-P2-C4-O5 132°; P2-C4-C6-C7 -163°; C4-C6-C7-O8 -101° | 0.17 |
| 3 | C1-P2-C4-O5 -66°; P2-C4-C6-C7 -59°; C4-C6-C7-O8 -6° | 2.03 |

COC[C@H]1CCc2c([C@](CO)(NO)C(=O)O)cnnc2S1

| conformer | shape | energy above the lowest (kcal/mol) |
| --- | --- | --- |
| 1 | C1-O2-C3-C4 -68°; O2-C3-C4-C5 -172°; C7-C8-C9-C10 -167°; C8-C9-C10-O11 -77°; C9-C10-O11-H34 -79°; hydrogen bond O11-H···O13 2.27 Å | 0.00 |
| 2 | C1-O2-C3-C4 179°; O2-C3-C4-C5 66°; C7-C8-C9-C10 -165°; C8-C9-C10-O11 -76°; C9-C10-O11-H34 -79°; hydrogen bond O11-H···O13 2.22 Å | 0.01 |
| 3 | C1-O2-C3-C4 179°; O2-C3-C4-C5 62°; C7-C8-C9-C10 -72°; C8-C9-C10-O11 -170°; C9-C10-O11-H34 -63°; hydrogen bond O11-H···O15 2.17 Å | 1.30 |
| 4 | C1-O2-C3-C4 71°; O2-C3-C4-C5 48°; C7-C8-C9-C10 179°; C8-C9-C10-O11 178°; C9-C10-O11-H34 164° | 2.18 |
| 5 | C1-O2-C3-C4 -115°; O2-C3-C4-C5 -52°; C7-C8-C9-C10 -166°; C8-C9-C10-O11 -75°; C9-C10-O11-H34 -79°; hydrogen bond O11-H···O13 2.22 Å | 2.45 |